Calculated electron affinities of radicals (isolated molecules, 298.15 K, ±3 kJ/mol)

radical,anion,electron affinity (kJ/mol)
N#Cc1ccc(CN(C=O)CB([O])O)cc1,N#Cc1ccc(CN(C=O)CB([O-])O)cc1,325.6